Conformers of CC(C)[C@@]1(C(F)F)C[C@@H](CO)Sc2scnc2[C@@H]1C(F)(F)F (calculated, isolated molecules, atoms numbered as in the SMILES, hydrogens last, ±0.1 kcal/mol):

conformer	shape	relative energy (kcal/mol)
1	C1-C2-C4-C5 -170°; C2-C4-C5-F6 -42°; C8-C9-C10-O11 -172°; C9-C10-O11-H36 -55°; C17-C18-C19-F20 161°	0.00
2	C1-C2-C4-C5 58°; C2-C4-C5-F6 64°; C8-C9-C10-O11 62°; C9-C10-O11-H36 67°; C17-C18-C19-F20 176°	0.17
3	C1-C2-C4-C5 -46°; C2-C4-C5-F6 77°; C8-C9-C10-O11 61°; C9-C10-O11-H36 174°; C17-C18-C19-F20 -77°	0.78
4	C1-C2-C4-C5 71°; C2-C4-C5-F6 -57°; C8-C9-C10-O11 -55°; C9-C10-O11-H36 -73°; C17-C18-C19-F20 -78°	1.40
5	C1-C2-C4-C5 -82°; C2-C4-C5-F6 55°; C8-C9-C10-O11 50°; C9-C10-O11-H36 172°; C17-C18-C19-F20 48°	1.57